## Enthalpies of isomers (calculated, gas phase, 298.15 K)

### C11H16OS2 (±1 kJ/mol)

| isomer | relative enthalpy (kJ/mol) |
| --- | --- |
| C[S@@](=O)[C@H]1CC[C@@H](c2cccs2)CC1 | 6.5 |
| C[S@@](=O)[C@H]1CC[C@H](c2cccs2)CC1 | 0.0 |

### C5H8N2O (±1.5 kJ/mol)

| isomer | relative enthalpy (kJ/mol) |
| --- | --- |
| C=C[C@@H]1NC(=O)[C@@H]1N | 60.2 |
| N#C[C@@H]1C[C@H](N)CO1 | 45.6 |
| Nc1ccc(CO)[nH]1 | 0.0 |
| NCc1ccc(N)o1 | 28.5 |
| NCc1ccc(O)[nH]1 | 4.1 |

### C9H11NO2Si (±2 kJ/mol)

| isomer | relative enthalpy (kJ/mol) |
| --- | --- |
| O=C1N[C@@H]([SiH3])[C@H]1Oc1ccccc1 | 165.9 |
| N#Cc1ccc([SiH2]OCCO)cc1 | 6.6 |
| O=C1N[C@@H](Oc2ccccc2)[C@H]1[SiH3] | 123.8 |
| C=CC[SiH2]c1ccc([N+](=O)[O-])cc1 | 358.0 |
| Nc1ccc(C(=O)CC(=O)[SiH3])cc1 | 100.7 |
| O=C(/C=C(\O)[SiH3])Cc1ccncc1 | 121.7 |
| N#Cc1ccc(CO[SiH2]CO)cc1 | 28.3 |
| C=C[SiH2]Cc1ccc([N+](=O)[O-])cc1 | 351.3 |
| N#CC[SiH2]OCOc1ccccc1 | 0.0 |